**Computed geometry (isolated molecules, Å, at the energy minimum)**

29
C14H14O
C -0.286 0.927 -2.296
C -0.823 -1.214 2.421
H -2.314 1.163 -1.599
H -1.824 1.188 -5.138
H -2.468 0.316 -3.730
C 0.095 -0.158 2.863
C 0.955 -2.366 1.219
H 2.400 0.525 -0.277
C -1.849 1.154 -4.054
H 1.236 -3.227 0.630
H -2.272 2.084 -3.672
H -1.708 1.017 0.770
C 1.909 -1.548 1.706
C 1.369 0.672 -0.567
C -0.436 -2.196 1.585
C -1.279 1.027 -1.327
H 0.982 1.738 2.276
H -1.834 -1.196 2.806
H 1.800 0.672 -2.677
O -0.509 0.990 -3.638
C 1.585 -0.342 2.475
C 1.044 0.750 -1.910
H 2.954 -1.781 1.550
H 2.327 -0.020 3.192
C -0.930 0.946 0.021
C 0.387 0.773 0.423
C 0.755 0.762 1.864
H -1.152 -2.938 1.259
H -0.114 0.282 3.827

Structure: COc1ccc([C@@H]2[C@@H]3C=CC=C[C@@H]32)cc1